# Computed reaction enthalpies from bond strengths (gas phase, 298.15 K, bond dissociation enthalpies in kcal/mol, from a machine-learned potential, ±0.5 kcal/mol)

COC(=O)C(=O)C(=O)C(C)=O + methane, C → CC(=O)C(=O)C(C)=O + methyl formate, COC=O: ΔH -1.5 kcal/mol
  broken: C-C in COC(=O)C(=O)C(=O)C(C)=O 69.1, C-H in methane, C 104.7
  formed: C-C in CC(=O)C(=O)C(C)=O 75.9, C-H in methyl formate, COC=O 99.4